Conformers, calculated (isolated molecules, atoms numbered as in the SMILES, hydrogens last, machine-learned potential, ±0.1 kcal/mol)

Cc1ncnc(COP(C)C)c1N(C)c1nc2ncccc2o1:

conformer  shape                                                                                              relative energy (kcal/mol)
1          N5-C6-C7-O8 157°; C6-C7-O8-P9 -166°; C7-O8-P9-C10 171°; C6-C12-N13-C14 100°; C12-N13-C15-N16 165°  0.00
2          N5-C6-C7-O8 145°; C6-C7-O8-P9 158°; C7-O8-P9-C10 86°; C6-C12-N13-C14 101°; C12-N13-C15-N16 164°    0.10
3          N5-C6-C7-O8 146°; C6-C7-O8-P9 157°; C7-O8-P9-C10 -173°; C6-C12-N13-C14 100°; C12-N13-C15-N16 164°  0.12
4          N5-C6-C7-O8 -133°; C6-C7-O8-P9 100°; C7-O8-P9-C10 -78°; C6-C12-N13-C14 57°; C12-N13-C15-N16 -10°   0.52
5          N5-C6-C7-O8 -135°; C6-C7-O8-P9 69°; C7-O8-P9-C10 85°; C6-C12-N13-C14 57°; C12-N13-C15-N16 174°     1.70

Cc1ncnc(N(C(=O)O)C(F)(F)F)c1NN:

conformer  shape                                                                                                                             relative energy (kcal/mol)
1          N5-C6-N7-C8 -95°; C6-N7-C8-O9 164°; N7-C8-O10-H22 -180°; C6-N7-C11-F12 143°; C6-C15-N16-N17 -114°                                 0.00
2          N5-C6-N7-C8 -47°; C6-N7-C8-O9 -161°; N7-C8-O10-H22 14°; C6-N7-C11-F12 108°; C6-C15-N16-N17 121°; hydrogen bond O10-H···N5 1.77 Å  0.06
3          N5-C6-N7-C8 -62°; C6-N7-C8-O9 155°; N7-C8-O10-H22 179°; C6-N7-C11-F12 32°; C6-C15-N16-N17 118°                                    0.27
4          N5-C6-N7-C8 88°; C6-N7-C8-O9 -5°; N7-C8-O10-H22 178°; C6-N7-C11-F12 127°; C6-C15-N16-N17 47°                                      1.59
5          N5-C6-N7-C8 109°; C6-N7-C8-O9 3°; N7-C8-O10-H22 179°; C6-N7-C11-F12 109°; C6-C15-N16-N17 106°; hydrogen bond N17-H···O9 2.14 Å    2.54

Cc1ncnc(N(C(=O)n2nnc(F)n2)[C@@H](C)CNN)c1C(=O)O:

conformer  shape                                                                                                                             relative energy (kcal/mol)
1          N5-C6-N7-C8 125°; C6-N7-C8-O9 164°; N7-C8-N10-N11 -20°; C6-N7-C16-C17 128°; N7-C16-C18-N19 53°                                    0.00
2          N5-C6-N7-C8 120°; C6-N7-C8-O9 167°; N7-C8-N10-N11 161°; C6-N7-C16-C17 125°; N7-C16-C18-N19 55°; hydrogen bond N20-H···O23 2.30 Å  0.26
3          N5-C6-N7-C8 51°; C6-N7-C8-O9 -158°; N7-C8-N10-N11 31°; C6-N7-C16-C17 91°; N7-C16-C18-N19 41°                                      1.21
4          N5-C6-N7-C8 145°; C6-N7-C8-O9 151°; N7-C8-N10-N11 -24°; C6-N7-C16-C17 159°; N7-C16-C18-N19 -44°                                   1.64
5          N5-C6-N7-C8 -43°; C6-N7-C8-O9 155°; N7-C8-N10-N11 153°; C6-N7-C16-C17 139°; N7-C16-C18-N19 55°                                    1.69

Cc1ncnc(N)c1N(N)C(C)C:

conformer  shape                                                                          relative energy (kcal/mol)
1          N5-C6-N7-H18 16°; C6-C8-N9-N10 -102°; C8-N9-N10-H20 79°; C8-N9-C11-C12 -163°   0.00
2          N5-C6-N7-H18 -13°; C6-C8-N9-N10 -34°; C8-N9-N10-H20 -132°; C8-N9-C11-C12 161°  0.54
3          N5-C6-N7-H18 13°; C6-C8-N9-N10 51°; C8-N9-N10-H20 53°; C8-N9-C11-C12 179°      0.60
4          N5-C6-N7-H18 15°; C6-C8-N9-N10 -63°; C8-N9-N10-H20 -80°; C8-N9-C11-C12 159°    1.39
5          N5-C6-N7-H18 -12°; C6-C8-N9-N10 44°; C8-N9-N10-H20 -29°; C8-N9-C11-C12 77°     1.80

Cc1ncnc(NC[C@@H]2CCc3[nH]ncc3N2)c1S(C)(=O)=O:

conformer  shape                                                                                                       relative energy (kcal/mol)
1          N5-C6-N7-C8 -13°; C6-N7-C8-C9 -93°; N7-C8-C9-C10 65°; C6-C18-S19-C20 -72°; hydrogen bond N7-H···O21 1.92 Å  0.00
2          N5-C6-N7-C8 -7°; C6-N7-C8-C9 -77°; N7-C8-C9-C10 -69°; C6-C18-S19-C20 88°; hydrogen bond N7-H···O21 1.87 Å   0.32
3          N5-C6-N7-C8 -5°; C6-N7-C8-C9 85°; N7-C8-C9-C10 179°; C6-C18-S19-C20 94°; hydrogen bond N7-H···O21 1.86 Å    0.50
4          N5-C6-N7-C8 -3°; C6-N7-C8-C9 -164°; N7-C8-C9-C10 62°; C6-C18-S19-C20 89°; hydrogen bond N7-H···O21 1.91 Å   1.03

Cc1ncnc(NN)c1/N=C/c1ncc2c[nH]cc2n1:

conformer  shape                                                                           relative energy (kcal/mol)
1          N5-C6-N7-N8 -16°; C6-N7-N8-H26 -31°; C6-C9-N10-C11 138°; N10-C11-C12-N13 2°     0.00
2          N5-C6-N7-N8 -15°; C6-N7-N8-H26 -30°; C6-C9-N10-C11 137°; N10-C11-C12-N13 -178°  0.90